**Bond lengths and angles, calculated (gas phase, atoms numbered as in the SMILES, hydrogens last)**

C=C[C@@H](O)/C=C/c1ccccc1:

bond: length (Å)
- C1=C2: 1.330
- C2-C3: 1.500
- C3-O4: 1.422
- C3-C5: 1.500
- C5=C6: 1.338
- C6-C7: 1.468
- C7:C8: 1.400
- C8:C9: 1.387
- C9:C10: 1.393
- C10:C11: 1.389
- C11:C12: 1.390
- C12:C7: 1.397

angle: value (degrees)
- C1-C2-C3: 124.5
- C2-C3-O4: 108.5
- C2-C3-C5: 110.8
- O4-C3-C5: 110.6
- C3-C5-C6: 123.1
- C5-C6-C7: 126.7
- C6-C7-C8: 122.8
- C6-C7-C12: 118.9
- C8-C7-C12: 118.4
- C7-C8-C9: 120.7
- C8-C9-C10: 120.4
- C9-C10-C11: 119.5
- C10-C11-C12: 120.0
- C11-C12-C7: 121.1

C=C[C@@H](O)/C=C/c1ccco1:

bond: length (Å)
- C1=C2: 1.332
- C2-C3: 1.502
- C3-O4: 1.421
- C3-C5: 1.497
- C5=C6: 1.337
- C6-C7: 1.443
- C7:C8: 1.363
- C8:C9: 1.429
- C9:C10: 1.355
- C10:O11: 1.359
- O11:C7: 1.364

angle: value (degrees)
- C1-C2-C3: 123.4
- C2-C3-O4: 110.7
- C2-C3-C5: 110.7
- O4-C3-C5: 108.7
- C3-C5-C6: 124.0
- C5-C6-C7: 124.2
- C6-C7-C8: 131.8
- C6-C7-O11: 118.5
- C8-C7-O11: 109.8
- C7-C8-C9: 106.6
- C8-C9-C10: 105.9
- C9-C10-O11: 110.8
- C10-O11-C7: 107.0

C=C[C@@H](O)F:

bond: length (Å)
- C1=C2: 1.330
- C2-C3: 1.497
- C3-O4: 1.382
- C3-F5: 1.382

angle: value (degrees)
- C1-C2-C3: 124.1
- C2-C3-O4: 112.3
- C2-C3-F5: 109.5
- O4-C3-F5: 109.7

C=C[C@@H](O)N(C)C:

bond: length (Å)
- C1=C2: 1.331
- C2-C3: 1.504
- C3-O4: 1.423
- C3-N5: 1.445
- N5-C6: 1.453
- N5-C7: 1.454

angle: value (degrees)
- C1-C2-C3: 124.6
- C2-C3-O4: 112.3
- C2-C3-N5: 110.2
- O4-C3-N5: 114.6
- C3-N5-C6: 113.2
- C3-N5-C7: 111.8
- C6-N5-C7: 110.5

C=CC(O)O:

bond: length (Å)
- C1=C2: 1.330
- C2-C3: 1.498
- C3-O4: 1.409
- C3-O5: 1.401

angle: value (degrees)
- C1-C2-C3: 124.4
- C2-C3-O4: 111.1
- C2-C3-O5: 109.0
- O4-C3-O5: 111.5

C=C[C@@H](O)P(C)C:

bond: length (Å)
- C1=C2: 1.333
- C2-C3: 1.497
- C3-O4: 1.418
- C3-P5: 1.864
- P5-C6: 1.835
- P5-C7: 1.833

angle: value (degrees)
- C1-C2-C3: 124.6
- C2-C3-O4: 113.3
- C2-C3-P5: 109.3
- O4-C3-P5: 110.5
- C3-P5-C6: 98.8
- C3-P5-C7: 99.4
- C6-P5-C7: 99.7